## Reaction thermochemistry (computed, isolated molecules, 298.15 K, ±0.6 kcal/mol)

reaction	type	heat of reaction (kcal/mol)	ΔG (kcal/mol)
C=Cc1nc(N)co1 + water (O) → Nc1coc(CCO)n1	addition of water to the C=C bond	-9.3	2.0
C=Cc1nc(N)co1 + 1,3-butadiene (C=CC=C) → Nc1coc(C2CC=CCC2)n1	Diels-Alder reaction with 1,3-butadiene	-37.5	-23.1
C=Cc1nc(N)co1 + hydrogen chloride (Cl) → CC(Cl)c1nc(N)co1	addition of hydrogen chloride to the C=C bond	-12.2	-1.7
C=Cc1nc(N)co1 + hydrogen chloride (Cl) → Nc1coc(CCCl)n1	addition of hydrogen chloride to the C=C bond	-12.0	-1.7